Calculated heats of reaction (isolated molecules, 298.15 K, ±0.6 kcal/mol)

reaction: type | heat of reaction (kcal/mol)
- FC(F)CCC(Cl)Cl + C (methane) ⇌ CC(F)F + CCC(Cl)Cl: exchange of groups with methane | 1.3
- FCC(Cl)CCc1ccco1 + ClCl (chlorine) ⇌ FCC(Cl)CCc1ccc(Cl)o1 + Cl (hydrogen chloride): chlorination of the aromatic ring | -26.0
- FCCC(Cl)C(F)F + C (methane) ⇌ CC(Cl)C(F)F + CCF: exchange of groups with methane | 2.1
- FCCC(Cl)Cl + ClCl (chlorine) ⇌ FC(Cl)CC(Cl)Cl + Cl (hydrogen chloride): chlorination of a saturated carbon | -30.1